Computed reaction enthalpies from bond strengths (gas phase, 298.15 K, bond dissociation enthalpies in kcal/mol, ±0.5 kcal/mol):

FCC1C=CC(Cl)C=C1 + N (ammonia) -> NCl + FCC1C=CCC=C1: ΔH 30.6 kcal/mol
  broken: Cl-C in FCC1C=CC(Cl)C=C1 60.7, N-H in N (ammonia) 107.2
  formed: Cl-N in NCl 61.3, C-H in FCC1C=CCC=C1 76.0